Conformers (computed, isolated molecules, atoms numbered as in the SMILES, hydrogens last, ±0.4 kJ/mol)

**CN[C@H]1OCC[C@H](NCc2ncccc2NC(C)=O)S1**

conformer,shape,relative energy (kJ/mol)
1,C1-N2-C3-O4 169°; C6-C7-N8-C9 68°; C7-N8-C9-C10 58°; N8-C9-C10-N11 -133°; C14-C15-N16-C17 -4°; N2 on C3 axial; N8 on C7 equatorial; hydrogen bond N16-H···N8 1.94 Å,0.0
2,C1-N2-C3-O4 -52°; C6-C7-N8-C9 49°; C7-N8-C9-C10 58°; N8-C9-C10-N11 -129°; C14-C15-N16-C17 -12°; N2 on C3 equatorial; N8 on C7 axial; hydrogen bond N16-H···N8 1.96 Å,3.0
3,C1-N2-C3-O4 -52°; C6-C7-N8-C9 65°; C7-N8-C9-C10 173°; N8-C9-C10-N11 127°; C14-C15-N16-C17 18°; N2 on C3 equatorial; N8 on C7 axial; hydrogen bond N16-H···N8 1.99 Å,6.3
4,C1-N2-C3-O4 -58°; C6-C7-N8-C9 172°; C7-N8-C9-C10 -175°; N8-C9-C10-N11 -125°; C14-C15-N16-C17 -17°; hydrogen bond N16-H···N8 2.02 Å,9.3
5,C1-N2-C3-O4 71°; C6-C7-N8-C9 54°; C7-N8-C9-C10 58°; N8-C9-C10-N11 -128°; C14-C15-N16-C17 -14°; N2 on C3 equatorial; N8 on C7 axial; hydrogen bond N16-H···N8 1.97 Å,11.9

**CN[C@H]1OCC[C@H]2[C@@H]1CC[C@@H]1SCCC[C@H]21**

conformer,shape,relative energy (kJ/mol)
1,C1-N2-C3-O4 62°,0.0
2,C1-N2-C3-O4 61°,8.5
3,C1-N2-C3-O4 -63°,13.7
4,C1-N2-C3-O4 67°,22.5

**CN[C@H]1OCC[C@H]2[C@@H]3CCCS[C@H]3CC[C@H]21**

conformer,shape,relative energy (kJ/mol)
1,C1-N2-C3-O4 59°,0.0
2,C1-N2-C3-O4 71°,2.1
3,C1-N2-C3-O4 -45°,5.3
4,C1-N2-C3-O4 179°,8.1

**CN[C@H]1OCC[C@H]2[C@@H]3CCCS[C@@H]3CC[C@H]21**

conformer,shape,relative energy (kJ/mol)
1,C1-N2-C3-O4 72°,0.0
2,C1-N2-C3-O4 71°,2.1
3,C1-N2-C3-O4 179°,5.3
4,C1-N2-C3-O4 179°,8.7
5,C1-N2-C3-O4 -34°,9.6

**CN[C@H]1OCC[C@H]2COC[C@@H](Cl)[C@H]21**

conformer,shape,relative energy (kJ/mol)
1,C1-N2-C3-O4 65°; N2 on C3 equatorial; C8 on C7 equatorial; C11 on C13 axial; C6 on C7 axial; Cl12 on C11 axial; C3 on C13 equatorial,0.0
2,C1-N2-C3-O4 157°; N2 on C3 equatorial; C8 on C7 equatorial; C11 on C13 axial; C6 on C7 axial; Cl12 on C11 axial; C3 on C13 equatorial,18.1
3,C1-N2-C3-O4 173°; N2 on C3 equatorial; C8 on C7 equatorial; C11 on C13 axial; C6 on C7 axial; Cl12 on C11 axial; C3 on C13 equatorial,19.8
4,C1-N2-C3-O4 58°,20.3
5,C1-N2-C3-O4 65°,22.1

**CN[C@H]1OCC[C@H]2COC[C@@H](Cl)[C@@H]21**

conformer,shape,relative energy (kJ/mol)
1,C1-N2-C3-O4 71°,0.0
2,C1-N2-C3-O4 57°,9.6
3,C1-N2-C3-O4 -55°,14.3
4,C1-N2-C3-O4 -61°,18.4